**Conformers of CC(=O)O/C(CCC(=O)O)=N/O, computed (gas phase, atoms numbered as in the SMILES, hydrogens last, ±0.4 kJ/mol)**

| conformer | shape | relative energy (kJ/mol) |
| --- | --- | --- |
| 1 | C1-C2-O4-C5 170°; C2-O4-C5-C6 -69°; O4-C5-C6-C7 -71°; C5-C6-C7-C8 77°; C6-C7-C8-O9 18° | 0.00 |
| 2 | C1-C2-O4-C5 179°; C2-O4-C5-C6 -76°; O4-C5-C6-C7 -10°; C5-C6-C7-C8 -61°; C6-C7-C8-O9 -25° | 2.56 |
| 3 | C1-C2-O4-C5 178°; C2-O4-C5-C6 -75°; O4-C5-C6-C7 -94°; C5-C6-C7-C8 178°; C6-C7-C8-O9 -3° | 4.18 |
| 4 | C1-C2-O4-C5 -174°; C2-O4-C5-C6 -100°; O4-C5-C6-C7 82°; C5-C6-C7-C8 70°; C6-C7-C8-O9 95°; hydrogen bond O10-H···O3 1.84 Å | 7.22 |